Computed bond lengths and angles (isolated molecules, atoms numbered as in the SMILES, hydrogens last)

O=C(CCO)c1ccc(/C=N/O)cc1

bond,length (Å)
O1=C2,1.219
C2-C3,1.513
C3-C4,1.518
C4-O5,1.413
C2-C6,1.491
C6:C7,1.395
C7:C8,1.386
C8:C9,1.397
C9-C10,1.463
C10=N11,1.277
N11-O12,1.394
C9:C13,1.398
C13:C14,1.385
C14:C6,1.399

angle,value (degrees)
O1-C2-C3,120.6
O1-C2-C6,120.3
C3-C2-C6,119.0
C2-C3-C4,112.0
C3-C4-O5,112.1
C2-C6-C7,118.5
C2-C6-C14,122.2
C7-C6-C14,119.3
C6-C7-C8,120.2
C7-C8-C9,120.6
C8-C9-C10,118.7
C8-C9-C13,119.3
C10-C9-C13,122.0
C9-C10-N11,120.7

O=C(CCO)c1ccc2c(c1O)CCC[C@H]2Nc1cnno1

bond,length (Å)
O1=C2,1.235
C2-C3,1.510
C3-C4,1.519
C4-O5,1.412
C2-C6,1.467
C6:C7,1.405
C7:C8,1.376
C8:C9,1.405
C9:C10,1.391
C10:C11,1.408
C11-O12,1.340
C10-C13,1.507
C13-C14,1.521
C14-C15,1.519
C15-C16,1.524
C16-N17,1.462
N17-C18,1.360
C18:C19,1.373
C19:N20,1.364
N20:N21,1.241
N21:O22,1.508
C11:C6,1.407
O22:C18,1.318
C16-C9,1.516

angle,value (degrees)
O1-C2-C3,119.3
O1-C2-C6,121.0
C3-C2-C6,119.8
C2-C3-C4,112.3
C3-C4-O5,112.2
C2-C6-C7,121.5
C2-C6-C11,120.2
C7-C6-C11,118.3
C6-C7-C8,120.9
C7-C8-C9,120.3
C8-C9-C10,120.4
C8-C9-C16,119.2
C10-C9-C16,120.4
C9-C10-C11,118.8

O=C(CCO)c1cnno1

bond,length (Å)
O1=C2,1.214
C2-C3,1.503
C3-C4,1.518
C4-O5,1.412
C2-C6,1.482
C6:C7,1.356
C7:N8,1.373
N8:N9,1.256
N9:O10,1.427
O10:C6,1.336

angle,value (degrees)
O1-C2-C3,123.7
O1-C2-C6,118.6
C3-C2-C6,117.7
C2-C3-C4,111.9
C3-C4-O5,112.0
C2-C6-C7,131.6
C2-C6-O10,119.8
C7-C6-O10,108.6
C6-C7-N8,106.7
C7-N8-N9,110.6
N8-N9-O10,108.2
N9-O10-C6,105.9